Torsional profiles (calculated, gas phase, the rest relaxed at each angle, atoms numbered as in the SMILES, hydrogens last, ±0.4 kJ/mol):

CC(=O)/N=C/P(C)C:

C1-C2-N4-C5 angle (degrees),relative energy (kJ/mol)
-150,0.6
-120,0.9
-90,4.4
-60,9.7
-30,17.6
0,21.4
30,17.6
60,9.7
90,4.4
120,0.9
150,0.6
180,3.8

CS(=O)(=O)/C=C/C=N:

C1-S2-C5-C6 angle (degrees),relative energy (kJ/mol)
-150,6.2
-120,0.0
-90,3.7
-60,12.4
-30,14.1
0,11.9
30,14.1
60,12.4
90,3.7
120,0.0
150,6.2
180,13.9

[C-]#[N+]COC:

N2-C3-O4-C5 angle (degrees),relative energy (kJ/mol)
-150,14.5
-120,15.0
-90,4.7
-60,0.0
-30,12.4
0,21.9
30,12.4
60,0.0
90,4.7
120,15.0
150,14.5
180,11.0

C=C[C@@H]1C=CCC1:

C1-C2-C3-C4 angle (degrees),relative energy (kJ/mol)
-150,4.2
-120,0.0
-90,4.5
-60,11.7
-30,7.3
0,1.0
30,3.0
60,10.0
90,7.3
120,4.9
150,7.9
180,10.2